## Calculated conformers (gas phase, atoms numbered as in the SMILES, hydrogens last, from a machine-learned potential, ±0.4 kJ/mol)

### CS[C@@H]1CC[C@H]1N(C)c1cnsc1

conformer	shape	relative energy (kJ/mol)
1	C1-S2-C3-C4 -151°; C5-C6-N7-C8 -54°; C6-N7-C9-C10 -170°	0.0
2	C1-S2-C3-C4 -69°; C5-C6-N7-C8 163°; C6-N7-C9-C10 173°	0.8
3	C1-S2-C3-C4 57°; C5-C6-N7-C8 163°; C6-N7-C9-C10 174°	1.8
4	C1-S2-C3-C4 179°; C5-C6-N7-C8 39°; C6-N7-C9-C10 -44°	1.8
5	C1-S2-C3-C4 52°; C5-C6-N7-C8 157°; C6-N7-C9-C10 52°	3.6

### COC(=O)[C@@H]1C[C@@H](C(=O)O)OC1=O

conformer	shape	relative energy (kJ/mol)
1	C1-O2-C3-O4 4°; O2-C3-C5-C6 -153°; C6-C7-C8-O9 85°; C7-C8-O10-H21 176°	0.0
2	C1-O2-C3-O4 -3°; O2-C3-C5-C6 56°; C6-C7-C8-O9 -94°; C7-C8-O10-H21 -178°	6.3

### CN(C)CNC(=O)NCS(C)(=O)=O

conformer	shape	relative energy (kJ/mol)
1	C1-N2-C4-N5 -171°; N2-C4-N5-C6 67°; C4-N5-C6-O7 161°; N5-C6-N8-C9 -170°; C6-N8-C9-S10 91°; hydrogen bond N8-H···N2 2.02 Å	0.0
2	C1-N2-C4-N5 -64°; N2-C4-N5-C6 94°; C4-N5-C6-O7 7°; N5-C6-N8-C9 -169°; C6-N8-C9-S10 92°	10.2
3	C1-N2-C4-N5 67°; N2-C4-N5-C6 -103°; C4-N5-C6-O7 -16°; N5-C6-N8-C9 -171°; C6-N8-C9-S10 84°	12.3
4	C1-N2-C4-N5 -174°; N2-C4-N5-C6 59°; C4-N5-C6-O7 169°; N5-C6-N8-C9 -162°; C6-N8-C9-S10 96°; hydrogen bond N8-H···N2 1.98 Å	14.9
5	C1-N2-C4-N5 73°; N2-C4-N5-C6 74°; C4-N5-C6-O7 23°; N5-C6-N8-C9 165°; C6-N8-C9-S10 -88°	15.6